# Conformers of CO[C@H]1CCCC[C@]1(Br)NN, calculated (isolated molecules, atoms numbered as in the SMILES, hydrogens last, ±0.4 kJ/mol)

conformer: shape | ΔE (kJ/mol)
1: C1-O2-C3-C4 77°; C7-C8-N10-N11 60°; C8-N10-N11-H25 38°; O2 on C3 equatorial; Br9 on C8 axial; N10 on C8 equatorial | 0.00
2: C1-O2-C3-C4 75°; C7-C8-N10-N11 57°; C8-N10-N11-H25 81°; O2 on C3 equatorial; Br9 on C8 axial; N10 on C8 equatorial | 2.83
3: C1-O2-C3-C4 -27°; C7-C8-N10-N11 60°; C8-N10-N11-H25 39°; O2 on C3 equatorial; Br9 on C8 axial; N10 on C8 equatorial | 8.01
4: C1-O2-C3-C4 -24°; C7-C8-N10-N11 56°; C8-N10-N11-H25 82°; O2 on C3 equatorial; Br9 on C8 axial; N10 on C8 equatorial | 10.50